Computed electron affinities of radicals (gas phase, 298.15 K, ±0.5 kcal/mol):

radical,anion,electron affinity (kcal/mol)
O=C([CH]S)C=CCBr,O=C(C=CCBr)[CH-]S,47.6
O=C([CH]C1CC1)C=CCC(F)(F)F,O=C(C=CCC(F)(F)F)[CH-]C1CC1,49.4
O=C([CH]F)C=CCC(F)(F)F,O=C(C=CCC(F)(F)F)[CH-]F,53.4
O=C([CH]Cl)C=CCBr,O=C(C=CCBr)[CH-]Cl,55.4
O=C([CH]Cc1ccccc1)C=CCBr,O=C(C=CCBr)[CH-]Cc1ccccc1,55.9
O=C([CH]Cl)C=CCC(F)(F)F,O=C(C=CCC(F)(F)F)[CH-]Cl,56.0
O=C([CH]Cc1ccccc1)C=CCC(F)(F)F,O=C(C=CCC(F)(F)F)[CH-]Cc1ccccc1,57.4
O=C(C=CCBr)C[S],O=C(C=CCBr)C[S-],64.0